# Conformers, calculated (gas phase, atoms numbered as in the SMILES, hydrogens last, ±0.4 kJ/mol)

## COC/C(=C/C=O)C1CC1

conformer,shape,energy above the lowest (kJ/mol)
1,C1-O2-C3-C4 -179°; O2-C3-C4-C5 4°; C4-C5-C6-O7 -177°; C3-C4-C8-C9 -131°,0.0
2,C1-O2-C3-C4 -81°; O2-C3-C4-C5 -10°; C4-C5-C6-O7 179°; C3-C4-C8-C9 131°,1.0
3,C1-O2-C3-C4 -84°; O2-C3-C4-C5 -6°; C4-C5-C6-O7 -178°; C3-C4-C8-C9 -133°,2.3
4,C1-O2-C3-C4 175°; O2-C3-C4-C5 127°; C4-C5-C6-O7 -177°; C3-C4-C8-C9 -133°,2.5
5,C1-O2-C3-C4 75°; O2-C3-C4-C5 -104°; C4-C5-C6-O7 -180°; C3-C4-C8-C9 -47°,4.4

## COC/C(=C/CC(=O)O)C1CC1

conformer,shape,energy above the lowest (kJ/mol)
1,C1-O2-C3-C4 72°; O2-C3-C4-C5 -103°; C4-C5-C6-C7 -111°; C5-C6-C7-O8 8°; C6-C7-O9-H21 -179°,0.0
2,C1-O2-C3-C4 69°; O2-C3-C4-C5 -117°; C4-C5-C6-C7 -128°; C5-C6-C7-O8 1°; C6-C7-O9-H21 -180°,0.2
3,C1-O2-C3-C4 -175°; O2-C3-C4-C5 -119°; C4-C5-C6-C7 111°; C5-C6-C7-O8 -110°; C6-C7-O9-H21 -178°,0.9
4,C1-O2-C3-C4 176°; O2-C3-C4-C5 118°; C4-C5-C6-C7 -114°; C5-C6-C7-O8 3°; C6-C7-O9-H21 -180°,1.2
5,C1-O2-C3-C4 -175°; O2-C3-C4-C5 -121°; C4-C5-C6-C7 -144°; C5-C6-C7-O8 -15°; C6-C7-O9-H21 178°,2.2